**Conformers (computed, gas phase, atoms numbered as in the SMILES, hydrogens last, ±0.1 kcal/mol)**

O=C(/C=C\[C@@H](O)OC(F)(F)F)Oc1ccccc1:

conformer,shape,energy above the lowest (kcal/mol)
1,O1-C2-C3-C4 15°; C3-C4-C5-O6 -49°; C4-C5-O6-H22 53°; C4-C5-O7-C8 144°; C5-O7-C8-F9 177°; hydrogen bond O6-H···O1 1.75 Å,0.00
2,O1-C2-C3-C4 -2°; C3-C4-C5-O6 -31°; C4-C5-O6-H22 47°; C4-C5-O7-C8 143°; C5-O7-C8-F9 57°; hydrogen bond O6-H···O1 1.72 Å,0.15
3,O1-C2-C3-C4 -7°; C3-C4-C5-O6 127°; C4-C5-O6-H22 -169°; C4-C5-O7-C8 151°; C5-O7-C8-F9 -68°,0.64
4,O1-C2-C3-C4 0°; C3-C4-C5-O6 126°; C4-C5-O6-H22 -169°; C4-C5-O7-C8 152°; C5-O7-C8-F9 172°,0.65
5,O1-C2-C3-C4 -8°; C3-C4-C5-O6 124°; C4-C5-O6-H22 -170°; C4-C5-O7-C8 151°; C5-O7-C8-F9 -67°,0.72

CC[C@@H](CCO)N=O:

conformer,shape,energy above the lowest (kcal/mol)
1,C1-C2-C3-C4 177°; C2-C3-C4-C5 179°; C3-C4-C5-O6 54°; C4-C5-O6-H19 -79°; C2-C3-N7-O8 143°,0.00
2,C1-C2-C3-C4 178°; C2-C3-C4-C5 -173°; C3-C4-C5-O6 65°; C4-C5-O6-H19 -173°; C2-C3-N7-O8 117°,0.38
3,C1-C2-C3-C4 -178°; C2-C3-C4-C5 -60°; C3-C4-C5-O6 -56°; C4-C5-O6-H19 -177°; C2-C3-N7-O8 130°,1.15
4,C1-C2-C3-C4 176°; C2-C3-C4-C5 -169°; C3-C4-C5-O6 -55°; C4-C5-O6-H19 -54°; C2-C3-N7-O8 99°,1.28
5,C1-C2-C3-C4 71°; C2-C3-C4-C5 -170°; C3-C4-C5-O6 64°; C4-C5-O6-H19 68°; C2-C3-N7-O8 112°,1.85

CC#CC[C@@](O)(C#N)C(F)F:

conformer,shape,energy above the lowest (kcal/mol)
1,C3-C4-C5-O6 -56°; C4-C5-O6-H17 47°; C4-C5-C9-F10 56°,0.00
2,C3-C4-C5-O6 178°; C4-C5-O6-H17 -174°; C4-C5-C9-F10 54°,0.24
3,C3-C4-C5-O6 -54°; C4-C5-O6-H17 49°; C4-C5-C9-F10 -55°,0.78
4,C3-C4-C5-O6 54°; C4-C5-O6-H17 -39°; C4-C5-C9-F10 -175°,1.64
5,C3-C4-C5-O6 -178°; C4-C5-O6-H17 -178°; C4-C5-C9-F10 168°,2.12

CN(C)[C@H]1CC[C@@H](F)CC1:

conformer,shape,energy above the lowest (kcal/mol)
1,C1-N2-C4-C5 162°; N2 on C4 equatorial; F8 on C7 axial,0.00
2,C1-N2-C4-C5 47°,5.15
3,C1-N2-C4-C5 160°,5.41
4,C1-N2-C4-C5 -179°,5.75

CN(C)[C@H]1CC[C@H](F)CC1:

conformer,shape,energy above the lowest (kcal/mol)
1,C1-N2-C4-C5 58°; N2 on C4 equatorial; F8 on C7 equatorial,0.00
2,C1-N2-C4-C5 61°,4.83

COCOC(=O)OCC1CC1:

conformer,shape,energy above the lowest (kcal/mol)
1,C1-O2-C3-O4 68°; O2-C3-O4-C5 84°; C3-O4-C5-O6 8°; O4-C5-O7-C8 -178°; C5-O7-C8-C9 -174°,0.00
2,C1-O2-C3-O4 68°; O2-C3-O4-C5 86°; C3-O4-C5-O6 8°; O4-C5-O7-C8 -179°; C5-O7-C8-C9 -179°,0.01
3,C1-O2-C3-O4 70°; O2-C3-O4-C5 -178°; C3-O4-C5-O6 -1°; O4-C5-O7-C8 -179°; C5-O7-C8-C9 78°,0.51
4,C1-O2-C3-O4 70°; O2-C3-O4-C5 179°; C3-O4-C5-O6 -1°; O4-C5-O7-C8 -180°; C5-O7-C8-C9 -180°,0.78
5,C1-O2-C3-O4 -71°; O2-C3-O4-C5 -178°; C3-O4-C5-O6 0°; O4-C5-O7-C8 -179°; C5-O7-C8-C9 179°,1.58